**Acidities, computed (gas phase, 298.15 K, from a machine-learned potential, ±0.03 eV)**

Cc1cc(CN)n[nH]1:

ion formed: atom, deprotonation enthalpy (eV)
Cc1cc(CN)n[n-]1: N, 15.256
Cc1cc(C[NH-])n[nH]1: N, 17.181

C=COC(C=COc1ccccc1)CC#N:

C=COC(C=COc1ccccc1)[CH-]C#N: C, 15.673

CN(C)c1cccc(NC(=O)CCO)c1:

CN(C)c1cccc([N-]C(=O)CCO)c1: N, 14.861
CN(C)c1cccc(NC(=O)[CH-]CO)c1: C, 15.667